**Computed conformers (isolated molecules, atoms numbered as in the SMILES, hydrogens last, ±0.004 eV)**

CC(=O)O[C@H](O)/C=C\OC(F)(F)F:

conformer,shape,energy above the lowest (eV)
1,C1-C2-O4-C5 -176°; C2-O4-C5-O6 -67°; O4-C5-O6-H18 72°; O4-C5-C7-C8 -101°; C7-C8-O9-C10 178°; hydrogen bond O6-H···O3 2.15 Å,0.000
2,C1-C2-O4-C5 -178°; C2-O4-C5-O6 -67°; O4-C5-O6-H18 72°; O4-C5-C7-C8 -115°; C7-C8-O9-C10 -176°; hydrogen bond O6-H···O3 2.15 Å,0.001
3,C1-C2-O4-C5 180°; C2-O4-C5-O6 58°; O4-C5-O6-H18 -68°; O4-C5-C7-C8 -113°; C7-C8-O9-C10 -175°; hydrogen bond O6-H···O3 2.08 Å,0.068
4,C1-C2-O4-C5 179°; C2-O4-C5-O6 -159°; O4-C5-O6-H18 -74°; O4-C5-C7-C8 85°; C7-C8-O9-C10 165°,0.158
5,C1-C2-O4-C5 -179°; C2-O4-C5-O6 -161°; O4-C5-O6-H18 68°; O4-C5-C7-C8 -117°; C7-C8-O9-C10 161°,0.159

CC(=O)O[C@H](O)/C=C\[Si](C)(C)C:

conformer,shape,energy above the lowest (eV)
1,C1-C2-O4-C5 -177°; C2-O4-C5-O6 -68°; O4-C5-O6-H17 71°; O4-C5-C7-C8 -102°; C7-C8-Si9-C10 -70°; hydrogen bond O6-H···O3 2.17 Å,0.000
2,C1-C2-O4-C5 -178°; C2-O4-C5-O6 -68°; O4-C5-O6-H17 72°; O4-C5-C7-C8 -102°; C7-C8-Si9-C10 172°; hydrogen bond O6-H···O3 2.19 Å,0.001
3,C1-C2-O4-C5 -179°; C2-O4-C5-O6 -68°; O4-C5-O6-H17 71°; O4-C5-C7-C8 -108°; C7-C8-Si9-C10 57°; hydrogen bond O6-H···O3 2.18 Å,0.003
4,C1-C2-O4-C5 -178°; C2-O4-C5-O6 -65°; O4-C5-O6-H17 70°; O4-C5-C7-C8 169°; C7-C8-Si9-C10 -86°; hydrogen bond O6-H···O3 2.12 Å,0.022
5,C1-C2-O4-C5 -178°; C2-O4-C5-O6 -67°; O4-C5-O6-H17 71°; O4-C5-C7-C8 -118°; C7-C8-Si9-C10 93°; hydrogen bond O6-H···O3 2.16 Å,0.034

CC(=O)O/C=C\[C@H](O)C(C)(C)C:

conformer,shape,energy above the lowest (eV)
1,C1-C2-O4-C5 179°; C2-O4-C5-C6 179°; C5-C6-C7-O8 -132°; C6-C7-O8-H19 52°; C6-C7-C9-C10 178°,0.000
2,C1-C2-O4-C5 179°; C2-O4-C5-C6 179°; C5-C6-C7-O8 -134°; C6-C7-O8-H19 54°; C6-C7-C9-C10 -63°,0.000
3,C1-C2-O4-C5 177°; C2-O4-C5-C6 68°; C5-C6-C7-O8 -102°; C6-C7-O8-H19 59°; C6-C7-C9-C10 -58°; hydrogen bond O8-H···O3 2.06 Å,0.023
4,C1-C2-O4-C5 -179°; C2-O4-C5-C6 -177°; C5-C6-C7-O8 32°; C6-C7-O8-H19 -42°; C6-C7-C9-C10 67°,0.042

CC(=O)O/C=C\[C@H](O)F:

conformer,shape,energy above the lowest (eV)
1,C1-C2-O4-C5 178°; C2-O4-C5-C6 179°; C5-C6-C7-O8 -134°; C6-C7-O8-H16 175°,0.000
2,C1-C2-O4-C5 -180°; C2-O4-C5-C6 -179°; C5-C6-C7-O8 -104°; C6-C7-O8-H16 -43°,0.009
3,C1-C2-O4-C5 -179°; C2-O4-C5-C6 -179°; C5-C6-C7-O8 28°; C6-C7-O8-H16 -40°,0.017
4,C1-C2-O4-C5 175°; C2-O4-C5-C6 63°; C5-C6-C7-O8 -105°; C6-C7-O8-H16 63°; hydrogen bond O8-H···O3 2.04 Å,0.138

CC(=O)O/C=C/C(O)O:

conformer,shape,energy above the lowest (eV)
1,C1-C2-O4-C5 -180°; C2-O4-C5-C6 -180°; C5-C6-C7-O8 -2°; C6-C7-O8-H16 180°; C6-C7-O9-H17 55°,0.000
2,C1-C2-O4-C5 178°; C2-O4-C5-C6 173°; C5-C6-C7-O8 17°; C6-C7-O8-H16 58°; C6-C7-O9-H17 176°,0.014
3,C1-C2-O4-C5 -180°; C2-O4-C5-C6 -178°; C5-C6-C7-O8 -128°; C6-C7-O8-H16 -178°; C6-C7-O9-H17 55°,0.037
4,C1-C2-O4-C5 -178°; C2-O4-C5-C6 12°; C5-C6-C7-O8 3°; C6-C7-O8-H16 179°; C6-C7-O9-H17 -51°,0.120
5,C1-C2-O4-C5 180°; C2-O4-C5-C6 -180°; C5-C6-C7-O8 121°; C6-C7-O8-H16 -168°; C6-C7-O9-H17 170°,0.162

CC(=O)O/C=C\C(O)O:

conformer,shape,energy above the lowest (eV)
1,C1-C2-O4-C5 180°; C2-O4-C5-C6 -179°; C5-C6-C7-O8 -94°; C6-C7-O8-H16 -51°; C6-C7-O9-H17 180°,0.000
2,C1-C2-O4-C5 -174°; C2-O4-C5-C6 60°; C5-C6-C7-O8 -95°; C6-C7-O8-H16 54°; C6-C7-O9-H17 -176°; hydrogen bond O8-H···O3 1.96 Å,0.006
3,C1-C2-O4-C5 -179°; C2-O4-C5-C6 180°; C5-C6-C7-O8 -87°; C6-C7-O8-H16 -177°; C6-C7-O9-H17 -49°,0.031
4,C1-C2-O4-C5 -176°; C2-O4-C5-C6 -65°; C5-C6-C7-O8 -140°; C6-C7-O8-H16 -167°; C6-C7-O9-H17 -64°; hydrogen bond O9-H···O3 2.03 Å,0.079
5,C1-C2-O4-C5 -180°; C2-O4-C5-C6 -175°; C5-C6-C7-O8 -100°; C6-C7-O8-H16 50°; C6-C7-O9-H17 -37°,0.089